Computed conformers (isolated molecules, atoms numbered as in the SMILES, hydrogens last, machine-learned potential, ±0.4 kJ/mol)

N#CCCC(=O)/C=C\[N+](=O)[O-]:

| conformer | shape | energy above the lowest (kJ/mol) |
| --- | --- | --- |
| 1 | C2-C3-C4-C5 176°; C3-C4-C5-O6 -23°; C4-C5-C7-C8 -82°; C7-C8-N9-O10 -1° | 0.00 |
| 2 | C2-C3-C4-C5 175°; C3-C4-C5-O6 -19°; C4-C5-C7-C8 -84°; C7-C8-N9-O10 1° | 0.01 |
| 3 | C2-C3-C4-C5 -61°; C3-C4-C5-O6 -69°; C4-C5-C7-C8 81°; C7-C8-N9-O10 178° | 3.05 |

17
N#CCCC(=O)/C=C\[N+](=O)[O-] conformer 1, 0.00 kJ/mol
N 0.66 -3.94 1.51
C 0.05 -2.99 1.26
C -0.70 -1.78 0.92
C -0.00 -1.01 -0.20
C -0.82 0.18 -0.62
O -2.01 0.26 -0.43
C -0.14 1.25 -1.42
C 0.62 2.23 -0.95
N 0.91 2.34 0.47
O 0.43 1.52 1.23
O 1.64 3.27 0.80
H -0.78 -1.15 1.81
H -1.71 -2.06 0.62
H 0.99 -0.69 0.10
H 0.12 -1.65 -1.08
H -0.34 1.23 -2.49
H 1.07 3.02 -1.53

17
N#CCCC(=O)/C=C\[N+](=O)[O-] conformer 2, 0.01 kJ/mol
N -0.45 -0.27 -4.27
C 0.12 -0.24 -3.26
C 0.81 -0.21 -1.98
C -0.13 -0.58 -0.84
C 0.60 -0.67 0.47
O 1.80 -0.81 0.55
C -0.22 -0.71 1.73
C -0.72 0.32 2.38
N -0.55 1.69 1.90
O 0.06 1.85 0.85
O -1.03 2.57 2.59
H 1.65 -0.91 -2.01
H 1.22 0.78 -1.81
H -0.94 0.14 -0.76
H -0.59 -1.55 -1.02
H -0.37 -1.70 2.16
H -1.27 0.29 3.31

17
N#CCCC(=O)/C=C\[N+](=O)[O-] conformer 3, 3.05 kJ/mol
N 3.17 0.44 0.44
C 2.56 -0.03 -0.42
C 1.71 -0.62 -1.44
C 0.23 -0.29 -1.18
C -0.17 -0.86 0.17
O -0.26 -2.05 0.35
C -0.29 0.07 1.34
C -1.31 0.86 1.63
N -2.47 0.93 0.75
O -3.38 1.66 1.11
O -2.46 0.27 -0.28
H 2.01 -0.25 -2.42
H 1.85 -1.70 -1.44
H 0.07 0.78 -1.21
H -0.39 -0.77 -1.93
H 0.55 0.05 2.03
H -1.41 1.50 2.49

N#Cc1ccc(CC(=O)O/N=C/C(F)(F)F)cc1:

| conformer | shape | energy above the lowest (kJ/mol) |
| --- | --- | --- |
| 1 | C5-C6-C7-C8 -61°; C6-C7-C8-O9 102°; C7-C8-O10-N11 -3°; C8-O10-N11-C12 175°; N11-C12-C13-F14 121° | 0.00 |
| 2 | C5-C6-C7-C8 118°; C6-C7-C8-O9 101°; C7-C8-O10-N11 -3°; C8-O10-N11-C12 177°; N11-C12-C13-F14 124° | 0.03 |
| 3 | C5-C6-C7-C8 60°; C6-C7-C8-O9 -103°; C7-C8-O10-N11 4°; C8-O10-N11-C12 -174°; N11-C12-C13-F14 -119° | 0.05 |
| 4 | C5-C6-C7-C8 -67°; C6-C7-C8-O9 95°; C7-C8-O10-N11 178°; C8-O10-N11-C12 -176°; N11-C12-C13-F14 122° | 3.46 |

CC(=O)[C@@H](C)CC#N:

| conformer | shape | energy above the lowest (kJ/mol) |
| --- | --- | --- |
| 1 | C1-C2-C4-C5 73°; C2-C4-C6-C7 176° | 0.00 |
| 2 | C1-C2-C4-C5 96°; C2-C4-C6-C7 67° | 1.92 |
| 3 | C1-C2-C4-C5 -22°; C2-C4-C6-C7 -67° | 6.10 |
| 4 | C1-C2-C4-C5 -170°; C2-C4-C6-C7 -60° | 7.59 |

17
CC(=O)[C@@H](C)CC#N conformer 1, 0.00 kJ/mol
C -0.01 -0.06 2.38
C -0.73 0.08 1.06
O -1.94 0.08 0.98
C 0.14 0.22 -0.18
C 0.79 -1.12 -0.52
C -0.71 0.74 -1.34
C 0.10 0.97 -2.54
N 0.77 1.15 -3.46
H 0.63 0.80 2.55
H 0.63 -0.95 2.37
H -0.74 -0.15 3.18
H 0.93 0.94 0.03
H 0.02 -1.88 -0.68
H 1.38 -1.04 -1.43
H 1.45 -1.46 0.27
H -1.49 0.02 -1.58
H -1.21 1.66 -1.07

17
CC(=O)[C@@H](C)CC#N conformer 2, 1.92 kJ/mol
C -0.77 2.05 -0.32
C -0.77 0.68 0.28
O -1.64 0.29 1.02
C 0.42 -0.22 -0.06
C 1.43 -0.12 1.08
C -0.05 -1.67 -0.22
C -0.90 -1.82 -1.40
N -1.56 -1.89 -2.35
H 0.20 2.53 -0.18
H -0.93 1.96 -1.40
H -1.56 2.66 0.11
H 0.87 0.12 -0.99
H 0.99 -0.47 2.01
H 1.76 0.91 1.22
H 2.31 -0.73 0.86
H -0.62 -1.97 0.66
H 0.80 -2.33 -0.32

17
CC(=O)[C@@H](C)CC#N conformer 3, 6.10 kJ/mol
C 1.44 0.20 -1.34
C -0.02 0.50 -1.21
O -0.57 1.33 -1.90
C -0.84 -0.21 -0.13
C -0.25 -1.52 0.37
C -1.08 0.78 1.02
C 0.16 1.13 1.72
N 1.17 1.37 2.23
H 1.59 -0.85 -1.60
H 1.87 0.83 -2.11
H 1.95 0.37 -0.39
H -1.81 -0.39 -0.58
H -0.92 -1.98 1.10
H 0.71 -1.37 0.87
H -0.10 -2.22 -0.44
H -1.53 1.70 0.63
H -1.77 0.35 1.75

17
CC(=O)[C@@H](C)CC#N conformer 4, 7.59 kJ/mol
C 0.57 0.35 -2.03
C 0.75 0.76 -0.58
O 1.13 1.86 -0.28
C 0.46 -0.29 0.49
C 0.44 0.32 1.88
C -0.83 -1.08 0.19
C -2.00 -0.20 0.12
N -2.91 0.52 0.05
H -0.49 0.32 -2.27
H 1.05 1.09 -2.66
H 0.99 -0.63 -2.21
H 1.28 -1.02 0.41
H 0.31 -0.46 2.63
H -0.37 1.04 1.97
H 1.37 0.85 2.07
H -0.76 -1.62 -0.75
H -1.00 -1.81 0.98

FC(F)(F)O/C(=C/OCCc1ccccc1)c1ccccc1:

| conformer | shape | energy above the lowest (kJ/mol) |
| --- | --- | --- |
| 1 | F1-C2-O5-C6 68°; C2-O5-C6-C7 -93°; C6-C7-O8-C9 -163°; C7-O8-C9-C10 -175°; O8-C9-C10-C11 -61° | 0.00 |
| 2 | F1-C2-O5-C6 -55°; C2-O5-C6-C7 -93°; C6-C7-O8-C9 173°; C7-O8-C9-C10 -174°; O8-C9-C10-C11 69° | 3.13 |
| 3 | F1-C2-O5-C6 52°; C2-O5-C6-C7 90°; C6-C7-O8-C9 -164°; C7-O8-C9-C10 76°; O8-C9-C10-C11 180° | 3.17 |
| 4 | F1-C2-O5-C6 173°; C2-O5-C6-C7 89°; C6-C7-O8-C9 -179°; C7-O8-C9-C10 168°; O8-C9-C10-C11 -67° | 3.30 |

CC(C)N(C(=O)N[C@@H]1SCC[C@@H]1[C@H](C)CO)c1cnno1:

| conformer | shape | energy above the lowest (kJ/mol) |
| --- | --- | --- |
| 1 | C1-C2-N4-C5 148°; C2-N4-C5-O6 -2°; N4-C5-N7-C8 175°; C5-N7-C8-S9 -116°; C11-C12-C13-C14 177° | 0.00 |
| 2 | C1-C2-N4-C5 147°; C2-N4-C5-O6 0°; N4-C5-N7-C8 175°; C5-N7-C8-S9 -110°; C11-C12-C13-C14 179° | 0.15 |
| 3 | C1-C2-N4-C5 78°; C2-N4-C5-O6 -21°; N4-C5-N7-C8 166°; C5-N7-C8-S9 -113°; C11-C12-C13-C14 177° | 0.41 |
| 4 | C1-C2-N4-C5 -130°; C2-N4-C5-O6 8°; N4-C5-N7-C8 176°; C5-N7-C8-S9 -129°; C11-C12-C13-C14 169° | 2.10 |
| 5 | C1-C2-N4-C5 148°; C2-N4-C5-O6 -3°; N4-C5-N7-C8 174°; C5-N7-C8-S9 -115°; C11-C12-C13-C14 -180° | 4.23 |

CC(C)N(C(=O)N[C@@H]1SCC[C@H]1[C@H](C)CO)c1cnno1:

| conformer | shape | energy above the lowest (kJ/mol) |
| --- | --- | --- |
| 1 | C1-C2-N4-C5 132°; C2-N4-C5-O6 -166°; N4-C5-N7-C8 174°; C5-N7-C8-S9 -159°; C11-C12-C13-C14 -62°; hydrogen bond O16-H···O6 1.94 Å | 0.00 |
| 2 | C1-C2-N4-C5 102°; C2-N4-C5-O6 10°; N4-C5-N7-C8 175°; C5-N7-C8-S9 -97°; C11-C12-C13-C14 -57° | 7.90 |
| 3 | C1-C2-N4-C5 -69°; C2-N4-C5-O6 7°; N4-C5-N7-C8 171°; C5-N7-C8-S9 -92°; C11-C12-C13-C14 -56° | 9.46 |
| 4 | C1-C2-N4-C5 88°; C2-N4-C5-O6 8°; N4-C5-N7-C8 176°; C5-N7-C8-S9 -98°; C11-C12-C13-C14 47° | 16.55 |
| 5 | C1-C2-N4-C5 132°; C2-N4-C5-O6 -164°; N4-C5-N7-C8 172°; C5-N7-C8-S9 -115°; C11-C12-C13-C14 43° | 19.18 |